Geometry and vibrations, computed (isolated molecules, Å, at the energy minimum):

C=C[C@@H]1CO[C@H](N(C)C)C1, C8H15NO:

Harmonic vibrations (cm^-1): 42, 77, 100, 149, 224, 232, 265, 286, 294, 348, 369, 435, 493, 578, 588, 673, 694, 818, 886, 916, 927, 938, 987, 1015, 1020, 1058, 1070, 1097, 1110, 1118, 1121, 1163, 1192, 1210, 1248, 1269, 1282, 1307, 1320, 1325, 1343, 1358, 1394, 1430, 1440, 1468, 1476, 1488, 1496, 1507, 1515, 1527, 1529, 1695, 2983, 2986, 2989, 3053, 3064, 3075, 3082, 3090, 3108, 3123, 3128, 3131, 3135, 3146, 3238
Zero-point energy: 6.090 eV
Entropy at 298.15 K (vibrations below 60 cm^-1 counted as 60): 421.0 J/(mol K)
Rotational constants (GHz): 3.389, 0.700, 0.679

25
C=C[C@@H]1CO[C@H](N(C)C)C1
H -0.565 -1.440 4.619
C -0.249 -0.786 2.640
N -0.502 0.864 -1.805
C -0.097 2.088 -1.130
H -0.369 -1.165 -1.762
H -0.207 -2.758 3.375
C 0.054 -1.078 1.210
H 1.163 0.861 -3.134
C -0.182 -0.335 -1.080
C -0.968 -0.511 0.221
H -0.393 0.261 2.892
H -0.257 -0.065 -3.662
C -0.346 -1.708 3.596
H 0.148 -2.156 1.066
H -0.293 1.700 -3.705
H 2.235 -0.940 0.974
C 1.326 -0.409 0.697
H -0.452 2.939 -1.710
H -1.339 0.450 0.577
H 0.992 2.165 -1.032
C 0.067 0.837 -3.146
O 1.213 -0.425 -0.715
H 1.391 0.620 1.074
H -1.827 -1.161 0.078
H -0.542 2.153 -0.140

O=C(N[C@@H]1CCCNC1)[C@@H]1CCCS1, C10H18N2OS:

Harmonic vibrations (cm^-1): 20, 35, 59, 74, 91, 177, 194, 241, 258, 278, 321, 374, 400, 424, 468, 483, 506, 511, 556, 624, 688, 700, 748, 777, 784, 843, 870, 880, 887, 900, 922, 924, 957, 990, 1000, 1039, 1052, 1056, 1061, 1083, 1106, 1122, 1154, 1182, 1187, 1191, 1222, 1232, 1266, 1280, 1296, 1298, 1302, 1315, 1343, 1346, 1355, 1372, 1381, 1387, 1398, 1424, 1486, 1487, 1488, 1489, 1496, 1502, 1506, 1514, 1560, 1725, 2932, 2944, 3035, 3036, 3038, 3049, 3065, 3085, 3086, 3088, 3093, 3093, 3101, 3101, 3120, 3130, 3546, 3591
Zero-point energy: 7.675 eV
Entropy at 298.15 K (vibrations below 60 cm^-1 counted as 60): 487.4 J/(mol K)
Rotational constants (GHz): 1.011, 0.376, 0.348

32
O=C(N[C@@H]1CCCNC1)[C@@H]1CCCS1
H 3.630 -1.375 -2.606
H -2.304 -1.526 0.699
C -1.425 1.994 2.018
N -0.856 -0.588 -0.411
N -0.435 0.924 2.057
O -0.247 -2.748 -0.092
H 4.291 -0.437 -1.261
H -2.159 1.902 2.835
H -1.807 -0.515 2.833
H -2.926 2.717 0.652
H 2.625 1.316 -1.580
H 3.119 0.915 -3.234
H -0.915 2.949 2.135
C 3.373 -0.708 -1.782
C -2.805 0.567 0.494
S 0.975 -0.031 -2.722
H -0.315 -1.163 2.124
H 2.203 -0.752 0.018
C -1.071 -0.386 2.024
H 1.063 -2.394 -2.262
H -1.452 2.150 -0.114
C 2.665 0.525 -2.326
H -0.563 0.275 -0.840
C -1.797 -0.562 0.692
H 2.690 -2.363 -0.517
H -3.597 0.440 1.235
H -3.264 0.484 -0.491
C 2.370 -1.381 -0.860
C -0.095 -1.672 -0.653
H 0.139 1.008 2.884
C 1.052 -1.502 -1.639
C -2.162 1.939 0.689

CN(C)[C@@H]1CC[C@@H]2CCN[C@H]2C1, C10H20N2:

Harmonic vibrations (cm^-1): 50, 79, 99, 148, 210, 232, 238, 303, 320, 346, 385, 406, 446, 480, 516, 529, 559, 676, 687, 786, 803, 822, 864, 879, 907, 937, 951, 960, 995, 1019, 1038, 1068, 1069, 1087, 1101, 1117, 1125, 1145, 1157, 1168, 1182, 1210, 1224, 1251, 1259, 1273, 1288, 1307, 1324, 1326, 1337, 1352, 1361, 1373, 1381, 1385, 1408, 1416, 1440, 1465, 1474, 1486, 1490, 1499, 1499, 1501, 1515, 1517, 1520, 1535, 2899, 2930, 2938, 2971, 3015, 3029, 3034, 3036, 3047, 3061, 3081, 3087, 3090, 3094, 3100, 3106, 3114, 3135, 3138, 3485
Zero-point energy: 8.102 eV
Entropy at 298.15 K (vibrations below 60 cm^-1 counted as 60): 438.5 J/(mol K)
Rotational constants (GHz): 1.677, 0.654, 0.563

32
CN(C)[C@@H]1CC[C@@H]2CCN[C@H]2C1
H -0.417 -2.178 -1.328
H -0.891 -0.052 -2.376
H -0.739 2.578 2.823
C -0.626 1.564 -0.224
C 0.070 -0.149 -1.863
C 2.211 -1.955 -1.063
H -0.785 3.716 0.179
C 1.042 -2.523 0.915
H -1.589 1.637 -0.748
H 0.172 0.336 1.328
H 1.410 1.129 -0.747
N 1.186 -1.521 -0.129
H 0.432 -2.148 1.733
C -1.321 2.444 1.912
H 0.592 -3.457 0.542
H 1.896 -2.829 -1.656
H 0.520 1.961 -2.022
H 0.791 -0.438 -2.626
C 0.439 1.202 -1.242
C -0.087 -1.258 -0.813
N -1.726 1.022 1.800
C -1.182 -0.845 0.183
C -0.462 2.794 0.661
H 2.025 -2.757 1.317
H -2.112 -0.712 -0.378
H -2.206 3.073 1.994
C -0.791 0.467 0.823
H 2.481 -1.155 -1.747
H 3.105 -2.228 -0.506
H -2.653 0.987 1.392
H 0.586 2.913 0.940
H -1.369 -1.618 0.926